**Bond lengths and angles of CO/C=C/[C@@H]1C[C@H]1Oc1ccccc1, computed (gas phase, atoms numbered as in the SMILES, hydrogens last)**

bond     length (Å)
C1-O2    1.413
O2-C3    1.353
C3=C4    1.337
C4-C5    1.475
C5-C6    1.517
C6-C7    1.486
C7-O8    1.396
O8-C9    1.368
C9:C10   1.394
C10:C11  1.385
C11:C12  1.394
C12:C13  1.387
C13:C14  1.395
C7-C5    1.503
C14:C9   1.392
C1-H15   1.084
C1-H16   1.092
C1-H17   1.092
C3-H18   1.081
C4-H19   1.082
C5-H20   1.082
C6-H21   1.079
C6-H22   1.080
C7-H23   1.085
C10-H24  1.081
C11-H25  1.081
C12-H26  1.080
C13-H27  1.081
C14-H28  1.080

angle       value (degrees)
C1-O2-C3    115.7
O2-C3-C4    127.8
C3-C4-C5    121.4
C4-C5-C6    120.6
C4-C5-C7    120.0
C6-C5-C7    58.9
C5-C6-C7    60.1
C6-C7-O8    115.5
C6-C7-C5    61.0
O8-C7-C5    118.6
C7-O8-C9    116.1
O8-C9-C10   115.6
O8-C9-C14   124.0
C10-C9-C14  120.4